Deprotonation enthalpies (computed, isolated molecules, 298.15 K, machine-learned potential, ±2 kJ/mol)

COCC(=O)Br:

{"ion_formed": "CO[CH-]C(=O)Br", "atom": "C", "deprotonation_enthalpy_kj_per_mol": 1448.8}

COC(=O)N1CCOC(S(C)(=O)=O)C1:

{"ion_formed": "[CH2-]S(=O)(=O)C1CN(C(=O)OC)CCO1", "atom": "C", "deprotonation_enthalpy_kj_per_mol": 1504.7}
{"ion_formed": "COC(=O)N1CCO[C-](S(C)(=O)=O)C1", "atom": "C", "deprotonation_enthalpy_kj_per_mol": 1522.9}

CC(CN)OO:

{"ion_formed": "CC(CN)O[O-]", "atom": "O", "deprotonation_enthalpy_kj_per_mol": 1529.3}

Cc1cccc(S(=O)(=O)NCC(F)(F)F)c1:

{"ion_formed": "Cc1cccc(S(=O)(=O)[N-]CC(F)(F)F)c1", "atom": "N", "deprotonation_enthalpy_kj_per_mol": 1396.2}

N#Cc1cscc1CO:

{"ion_formed": "N#Cc1cscc1C[O-]", "atom": "O", "deprotonation_enthalpy_kj_per_mol": 1510.1}

CC(C)(F)C[N+](=O)[O-]:

{"ion_formed": "CC(C)(F)[CH-][N+](=O)[O-]", "atom": "C", "deprotonation_enthalpy_kj_per_mol": 1463.8}